Computed proton affinities of CSC1CCCCN1 (isolated molecules, 298.15 K, machine-learned potential, ±0.5 kcal/mol)

| ion formed | atom | proton affinity (kcal/mol) |
| --- | --- | --- |
| CSC1CCCC[NH2+]1 | N | 227.3 |